Deprotonation enthalpies, calculated (gas phase, 298.15 K, machine-learned potential, ±0.5 kcal/mol):

c1[nH]nc2c1CCCN2:

ion formed,atom,deprotonation enthalpy (kcal/mol)
c1[n-]nc2c1CCCN2,N,356.9
c1[nH]nc2c1CCC[N-]2,N,375.6

COCCC(=O)CC(O)Cl:

ion formed,atom,deprotonation enthalpy (kcal/mol)
COC[CH-]C(=O)CC(O)Cl,C,343.5

CP(C)c1cccc2c1CC(CO)CO2:

ion formed,atom,deprotonation enthalpy (kcal/mol)
CP(C)c1cccc2c1CC(C[O-])CO2,O,367.2

CCc1cc(OC(C)=O)nc(C(=O)OC)n1:

ion formed,atom,deprotonation enthalpy (kcal/mol)
[CH2-]C(=O)Oc1cc(CC)nc(C(=O)OC)n1,C,349.8

CSc1cccc(NC(=O)CC2CC2)c1:

ion formed,atom,deprotonation enthalpy (kcal/mol)
CSc1cccc([N-]C(=O)CC2CC2)c1,N,345.6
CSc1cccc(NC(=O)[CH-]C2CC2)c1,C,362.9

CC(=O)Nc1cc(F)nc(CN)c1:

ion formed,atom,deprotonation enthalpy (kcal/mol)
CC(=O)[N-]c1cc(F)nc(CN)c1,N,336.5
[CH2-]C(=O)Nc1cc(F)nc(CN)c1,C,355.7
CC(=O)Nc1cc(F)nc(C[NH-])c1,N,381.7

C#CC1CN1C=O:

ion formed,atom,deprotonation enthalpy (kcal/mol)
[C-]#CC1CN1C=O,C,365.7

FC(F)(F)CC#CCS:

ion formed,atom,deprotonation enthalpy (kcal/mol)
FC(F)(F)CC#CC[S-],S,345.3

CC(C)c1cc2cccc(N)c2[nH]1:

ion formed,atom,deprotonation enthalpy (kcal/mol)
CC(C)c1cc2cccc(N)c2[n-]1,N,345.6
CC(C)c1cc2cccc([NH-])c2[nH]1,N,361.9

CSN1CCC(C(=O)O)C1:

ion formed,atom,deprotonation enthalpy (kcal/mol)
CSN1CCC(C(=O)[O-])C1,O,340.1
CSN1CC[C-](C(=O)O)C1,C,363.9

COCC(=O)C=CCCN:

ion formed,atom,deprotonation enthalpy (kcal/mol)
CO[CH-]C(=O)C=CCCN,C,357.2
COCC(=O)C=CCC[NH-],N,384.6